Geometry (computed, gas phase, Å, at the energy minimum):

26
C8H14ClF2N
H -1.519 -0.262 1.449
F 1.916 -2.498 0.592
C -1.317 1.426 0.142
F 2.727 -1.617 -1.236
C -0.841 0.587 1.329
C 0.603 0.082 1.238
N 1.612 1.083 1.592
H -2.453 1.236 -1.686
H -0.741 -1.798 -0.195
C -1.952 0.588 -0.967
H -2.722 -0.049 -0.526
Cl -1.940 -1.286 -2.891
C -0.982 -0.299 -1.729
H 0.347 -1.946 -1.559
C 2.223 -1.311 -0.008
C 0.981 -0.461 -0.145
H 1.479 1.922 1.037
H 1.509 1.358 2.560
C -0.120 -1.228 -0.887
H -0.498 2.033 -0.259
H 1.289 0.390 -0.761
H -0.331 0.310 -2.358
H -2.070 2.135 0.486
H 0.710 -0.733 1.959
H 3.004 -0.828 0.574
H -0.915 1.165 2.251

Structure: N[C@H]1CCC[C@H](Cl)C[C@@H]1C(F)F

33
C9H17BrN4O2
C 2.731 1.575 1.626
N 4.171 1.609 1.340
O 2.366 0.439 -0.424
H 4.279 1.195 0.413
H 2.458 1.432 2.664
C 1.876 0.885 0.600
C -0.561 0.581 -1.289
H -3.087 -2.982 -0.072
H 0.427 0.481 -1.734
N -1.765 0.414 0.762
C -1.238 -2.215 -0.510
C -0.470 0.114 0.162
H -2.194 -0.896 2.036
H -0.894 -3.251 -0.501
H -0.136 -1.696 1.273
O -1.788 -0.021 2.127
C 3.418 2.830 1.242
N -2.515 -2.202 0.223
H -2.097 -2.300 -2.490
H -1.858 1.422 0.835
H -0.819 1.643 -1.305
H -1.563 0.062 -3.118
H -2.592 -0.012 -1.706
H -3.023 -1.353 0.005
H -0.370 -1.967 -2.451
C -1.589 -0.239 -2.070
C -1.322 -1.739 -1.963
C -0.193 -1.386 0.230
H 0.786 -1.545 -0.224
N 0.560 0.846 0.912
H 0.311 1.034 1.871
H 3.630 3.585 1.982
Br 3.064 3.659 -0.446

Structure: N[C@H]1CCC[C@](NO)(NC(=O)[C@H]2N[C@H]2Br)C1

33
C9H17BrN4O2
C -0.549 -0.625 0.393
H 0.071 -2.213 1.645
H 0.788 1.676 1.220
H -0.411 -0.980 -3.613
H -1.321 -0.213 2.337
C 0.363 1.088 2.038
H 2.264 -0.363 0.577
O -1.908 1.286 -1.263
H 1.008 -0.468 3.355
H 0.809 -0.266 -1.227
Br -0.373 0.371 -5.736
H 2.472 -1.643 1.749
H -2.449 -0.628 -0.226
H -0.474 2.109 -3.334
N -1.788 -1.334 0.091
N -0.033 0.074 -0.787
H -0.592 2.714 2.822
C -0.103 0.020 -3.881
C 1.762 -0.901 1.386
H -0.359 1.520 3.894
C 0.519 -1.609 0.854
H -1.848 -3.004 -0.800
C -0.876 0.359 1.518
O -1.572 -2.132 -1.090
N 1.082 0.530 -3.231
H 1.615 1.122 -3.857
H 2.294 0.617 2.841
C 1.409 0.082 2.496
C -0.803 0.857 -1.568
H -1.616 1.078 1.164
H 0.768 -2.280 0.031
N 0.077 2.018 3.126
C -0.228 1.140 -2.924

Structure: N[C@H]1CCC[C@](NO)(NC(=O)[C@H]2N[C@@H]2Br)C1